Computed conformers (gas phase, atoms numbered as in the SMILES, hydrogens last, machine-learned potential, ±0.004 eV):

**CC(=O)C1(NC=O)CC1**

conformer: shape | ΔE (eV)
1: C1-C2-C4-N5 6°; C2-C4-N5-C6 -80°; C4-N5-C6-O7 2° | 0.000
2: C1-C2-C4-N5 167°; C2-C4-N5-C6 -76°; C4-N5-C6-O7 -14° | 0.066

**CC(=O)[C@@]1(NCc2cnsn2)CSC[C@@H](S)C1**

1: C1-C2-C4-N5 152°; C2-C4-N5-C6 -76°; C4-N5-C6-C7 59°; N5-C6-C7-C8 86°; C14-C15-S16-H30 -61°; C2 on C4 equatorial; N5 on C4 axial; S16 on C15 equatorial | 0.000
2: C1-C2-C4-N5 36°; C2-C4-N5-C6 68°; C4-N5-C6-C7 92°; N5-C6-C7-C8 70°; C14-C15-S16-H30 179°; C2 on C4 equatorial; N5 on C4 axial; S16 on C15 equatorial | 0.036
3: C1-C2-C4-N5 -63°; C2-C4-N5-C6 -43°; C4-N5-C6-C7 -175°; N5-C6-C7-C8 62°; C14-C15-S16-H30 175°; C2 on C4 equatorial; N5 on C4 axial; S16 on C15 equatorial | 0.112
4: C1-C2-C4-N5 -58°; C2-C4-N5-C6 -60°; C4-N5-C6-C7 162°; N5-C6-C7-C8 143°; C14-C15-S16-H30 -69° | 0.158
5: C1-C2-C4-N5 -165°; C2-C4-N5-C6 59°; C4-N5-C6-C7 158°; N5-C6-C7-C8 -64°; C14-C15-S16-H30 65°; C2 on C4 equatorial; N5 on C4 axial; S16 on C15 equatorial | 0.186

**CC(=O)[C@@]1(NN)[C@H](Cl)C[C@@H]1N**

1: C1-C2-C4-N5 -33°; C2-C4-N5-N6 -68°; C4-N5-N6-H16 163°; C9-C10-N11-H22 -29° | 0.000
2: C1-C2-C4-N5 159°; C2-C4-N5-N6 -53°; C4-N5-N6-H16 -158°; C9-C10-N11-H22 -58°; hydrogen bond N6-H···O3 2.28 Å | 0.003
3: C1-C2-C4-N5 32°; C2-C4-N5-N6 70°; C4-N5-N6-H16 84°; C9-C10-N11-H22 -21° | 0.003
4: C1-C2-C4-N5 -37°; C2-C4-N5-N6 -64°; C4-N5-N6-H16 157°; C9-C10-N11-H22 169° | 0.023
5: C1-C2-C4-N5 42°; C2-C4-N5-N6 48°; C4-N5-N6-H16 69°; C9-C10-N11-H22 -57° | 0.133